## Bond dissociation enthalpies (calculated, gas phase, 298.15 K, machine-learned potential, ±2 kJ/mol)

### O=C1CCCC1C1CO1

bond: radicals formed | bond dissociation enthalpy (kJ/mol)
C-H: O=C1CCC[C]1C1CO1 + [H] | 364
C-C: O=C1[CH]CCC1 + [CH]1CO1 | 367
C-H: O=C1[CH]CCC1C1CO1 + [H] | 382
C-H: O=C1C[CH]CC1C1CO1 + [H] | 414
C-H: O=C1CC[CH]C1C1CO1 + [H] | 414
C-H: O=C1CCCC1[C]1CO1 + [H] | 426
C-H: O=C1CCCC1C1[CH]O1 + [H] | 436

### ON=C(CS)C1CC1

C-S: [CH2]C(=NO)C1CC1 + [SH] | 259
N-O: [OH] + [N]=C(CS)C1CC1 | 260
O-H: [O]N=C(CS)C1CC1 + [H] | 355
C-H: ON=C([CH]S)C1CC1 + [H] | 360
S-H: ON=C(C[S])C1CC1 + [H] | 369
C-C: ON=[C]C1CC1 + [CH2]S | 373
C-H: ON=C(CS)[C]1CC1 + [H] | 407
C-C: ON=[C]CS + [CH]1CC1 | 450
C-H: ON=C(CS)C1[CH]C1 + [H] | 457

### N#Cc1csc(C=O)n1

C-H: N#Cc1csc([C]=O)n1 + [H] | 391
C-C: N#Cc1cs[c]n1 + [CH]=O | 408
C-H: N#Cc1[c]sc(C=O)n1 + [H] | 501
C-C: [C]#N + O=Cc1n[c]cs1 | 552

### Sc1ccc(S)cc1

S-H: [S]c1ccc(S)cc1 + [H] | 329
C-S: [SH] + Sc1cc[c]cc1 | 368
C-H: Sc1[c]cc(S)cc1 + [H] | 472

### CC1CCC(=O)C(F)C1

C-H: CC1CCC(=O)[C](F)C1 + [H] | 370
C-C: [CH3] + O=C1CC[CH]CC1F | 376
C-H: CC1C[CH]C(=O)C(F)C1 + [H] | 388
C-H: C[C]1CCC(=O)C(F)C1 + [H] | 410
C-H: CC1[CH]CC(=O)C(F)C1 + [H] | 415
C-H: CC1[CH]C(F)C(=O)CC1 + [H] | 417
C-H: [CH2]C1CCC(=O)C(F)C1 + [H] | 427
C-F: CC1C[CH]C(=O)CC1 + [F] | 431

### COCC(=O)N(C)CS

C-S: [CH2]N(C)C(=O)COC + [SH] | 289
C-O: C[O] + [CH2]C(=O)N(C)CS | 337
C-C: [CH2]OC + CN([C]=O)CS | 342
C-O: [CH3] + CN(CS)C(=O)C[O] | 355
C-N: C[N]C(=O)COC + [CH2]S | 358
S-H: COCC(=O)N(C)C[S] + [H] | 370
C-H: CO[CH]C(=O)N(C)CS + [H] | 374
C-N: COCC(=O)[N]CS + [CH3] | 381
C-N: COC[C]=O + C[N]CS | 384
C-H: COCC(=O)N(C)[CH]S + [H] | 391
C-H: [CH2]N(CS)C(=O)COC + [H] | 394
C-H: [CH2]OCC(=O)N(C)CS + [H] | 406